Reaction enthalpies from bond strengths, calculated (gas phase, 298.15 K, bond dissociation enthalpies in kJ/mol, ±2 kJ/mol)

N#CC1COC(C(N)=O)C1 + ammonia (N) -> NC(=O)C1CC(N)CO1 + hydrogen cyanide (C#N)
Broken: C-C in N#CC1COC(C(N)=O)C1 491, N-H in ammonia (N) 449
Formed: C-N in NC(=O)C1CC(N)CO1 360, C-H in hydrogen cyanide (C#N) 528
ΔH = 940 - 888 = 52 kJ/mol